Heats of reaction (computed, isolated molecules, 298.15 K, ±0.7 kcal/mol)

reaction	heat of reaction (kcal/mol)
C#CCC(=C=O)c1ccccc1 + ClCl ⇌ C#CCC(=C=O)c1ccccc1Cl + Cl	-29.1
C#CCC(=C=O)c1ccccc1 + ClCl ⇌ C#CCC(=C=O)c1ccc(Cl)cc1 + Cl	-29.6
C#CCC(=C=O)c1ccccc1 + ClCl ⇌ C#CC(Cl)C(=C=O)c1ccccc1 + Cl	-26.6
C#CCC(=C=O)c1ccccc1 + C ⇌ C#CCC=C=O + Cc1ccccc1	5.8
C#CCC(=C=O)c1ccccc1 + C ⇌ C#CC + CC(=C=O)c1ccccc1	0.1
C#CCC(=C=O)c1ccccc1 + [H][H] ⇌ C=CCC(=C=O)c1ccccc1	-41.9
C#CCC(=C=O)c1ccccc1 + O[N+](=O)[O-] ⇌ C#CCC(=C=O)c1cccc([N+](=O)[O-])c1 + O	-30.6
C#CCC(=C=O)c1ccccc1 + O[N+](=O)[O-] ⇌ C#CCC(=C=O)c1ccccc1[N+](=O)[O-] + O	-25.3
COC(=O)c1nc(O)cs1 + O ⇌ CO + O=C(O)c1nc(O)cs1	4.4
COC(=O)c1nc(O)cs1 + ClCl ⇌ COC(=O)c1nc(O)c(Cl)s1 + Cl	-23.4
COC(=O)c1nc(O)cs1 + O[N+](=O)[O-] ⇌ COC(=O)c1nc(O)c([N+](=O)[O-])s1 + O	-26.5
COC(=O)c1nc(O)cs1 + ClCl ⇌ O=C(OCCl)c1nc(O)cs1 + Cl	-27.6
COC(=O)c1nc(O)cs1 + C ⇌ COC=O + Cc1nc(O)cs1	4.9
O=C=NCC1CCC1 + ClCl ⇌ O=C=NCC1CCC1Cl + Cl	-32.6
O=C=NCC1CCC1 + C ⇌ CC1CCC1 + CN=C=O	5.0
O=C=NCC1CCC1 + [H][H] ⇌ CCC(C)CN=C=O	-35.1
O=C=NCC1CCC1 + [H][H] ⇌ CCCCCN=C=O	-33.8
O=C=NCC1CCC1 + ClCl ⇌ O=C=NCC1CC(Cl)C1 + Cl	-31.8
O=C1C=CC(=O)C([N+](=O)[O-])=C1 + C#N ⇌ N#CC1(O)C=CC(=O)C=C1[N+](=O)[O-]	-9.6
O=C1C=CC(=O)C([N+](=O)[O-])=C1 + O ⇌ O=C1C=C([N+](=O)[O-])C(=O)C(O)C1	-7.2
O=C1C=CC(=O)C([N+](=O)[O-])=C1 + [H][H] ⇌ O=C1C=CC(O)C=C1[N+](=O)[O-]	-14.6
O=C1C=CC(=O)C([N+](=O)[O-])=C1 + CO ⇌ COC1(O)C=CC(=O)C([N+](=O)[O-])=C1	-5.5
O=C1C=CC(=O)C([N+](=O)[O-])=C1 + NO ⇌ O=C1C=CC(=NO)C=C1[N+](=O)[O-] + O	-18.2
O=C1C=CC(=O)C([N+](=O)[O-])=C1 + Cl ⇌ O=C1C=CC(=O)C(Cl)([N+](=O)[O-])C1	-9.3
O=C1C=CC(=O)C([N+](=O)[O-])=C1 + O ⇌ O=C1C=CC(O)(O)C([N+](=O)[O-])=C1	-7.3
O=C1C=CC(=O)C([N+](=O)[O-])=C1 + BrBr ⇌ O=C1C=CC(=O)C(Br)([N+](=O)[O-])C1Br	-16.6
C#CCCC(=NCP(C)C)OC + C ⇌ C#CC + CCC(=NCP(C)C)OC	2.2
C#CCCC(=NCP(C)C)OC + ClCl ⇌ C#CCCC(=NC(Cl)P(C)C)OC + Cl	-30.7
C#CCCC(=NCP(C)C)OC + [H][H] ⇌ C=CCCC(=NCP(C)C)OC	-39.2
C#CCCC(=NCP(C)C)OC + C ⇌ C#C + CCCC(=NCP(C)C)OC	6.6
C#CCCC(=NCP(C)C)OC + ClCl ⇌ C#CCCC(=NCP(C)C)OCCl + Cl	-28.0
C#CCCC(=NCP(C)C)OC + [H][H] ⇌ C#CCCC(NCP(C)C)OC	-13.2
CCCCc1cccc(S)c1 + ClCl ⇌ CCCCc1cc(S)ccc1Cl + Cl	-29.7
CCCCc1cccc(S)c1 + ClCl ⇌ CCCCc1cccc(S)c1Cl + Cl	-29.5
CCCCc1cccc(S)c1 + C ⇌ CCCC + Cc1cccc(S)c1	3.0
CCCCc1cccc(S)c1 + O[N+](=O)[O-] ⇌ CCCCc1cc(S)cc([N+](=O)[O-])c1 + O	-30.5
CCCCc1cccc(S)c1 + O[N+](=O)[O-] ⇌ CCCCc1cc(S)ccc1[N+](=O)[O-] + O	-28.7
CCCCc1cccc(S)c1 + C ⇌ CC + CCCc1cccc(S)c1	2.7
CCCCc1cccc(S)c1 + ClCl ⇌ CCCC(Cl)c1cccc(S)c1 + Cl	-30.2
CCCCc1cccc(S)c1 + ClCl ⇌ CCC(Cl)Cc1cccc(S)c1 + Cl	-32.0